Calculated conformers (isolated molecules, atoms numbered as in the SMILES, hydrogens last, ±0.4 kJ/mol)

O=C(CCl)OC[C@H]1CO1

{"conformer": "1", "shape": "O1-C2-C3-Cl4 108°; O1-C2-O5-C6 -4°; C2-O5-C6-C7 -84°; O5-C6-C7-C8 100°", "delta_e_kj_per_mol": 0.0}
{"conformer": "2", "shape": "O1-C2-C3-Cl4 4°; O1-C2-O5-C6 1°; C2-O5-C6-C7 180°; O5-C6-C7-C8 -151°", "delta_e_kj_per_mol": 0.2}
{"conformer": "3", "shape": "O1-C2-C3-Cl4 -108°; O1-C2-O5-C6 2°; C2-O5-C6-C7 -78°; O5-C6-C7-C8 -144°", "delta_e_kj_per_mol": 0.4}
{"conformer": "4", "shape": "O1-C2-C3-Cl4 106°; O1-C2-O5-C6 -3°; C2-O5-C6-C7 179°; O5-C6-C7-C8 -152°", "delta_e_kj_per_mol": 0.6}
{"conformer": "5", "shape": "O1-C2-C3-Cl4 -116°; O1-C2-O5-C6 2°; C2-O5-C6-C7 -87°; O5-C6-C7-C8 101°", "delta_e_kj_per_mol": 1.4}

C[Si](C)(C)[C@H]1CCCC[C@H](OC(F)(F)F)C1

{"conformer": "1", "shape": "C1-Si2-C5-C6 57°; C9-C10-O11-C12 133°; C10-O11-C12-F13 178°", "delta_e_kj_per_mol": 0.0}
{"conformer": "2", "shape": "C1-Si2-C5-C6 48°; C9-C10-O11-C12 126°; C10-O11-C12-F13 58°", "delta_e_kj_per_mol": 0.7}
{"conformer": "3", "shape": "C1-Si2-C5-C6 -175°; C9-C10-O11-C12 102°; C10-O11-C12-F13 -176°", "delta_e_kj_per_mol": 1.1}
{"conformer": "4", "shape": "C1-Si2-C5-C6 -65°; C9-C10-O11-C12 72°; C10-O11-C12-F13 -73°", "delta_e_kj_per_mol": 4.0}

C[Si](C)(C)[C@H]1CCCC[C@@H](OC(F)(F)F)C1

{"conformer": "1", "shape": "C1-Si2-C5-C6 168°; C9-C10-O11-C12 -130°; C10-O11-C12-F13 -58°", "delta_e_kj_per_mol": 0.0}
{"conformer": "2", "shape": "C1-Si2-C5-C6 -66°; C9-C10-O11-C12 -106°; C10-O11-C12-F13 -62°", "delta_e_kj_per_mol": 1.7}
{"conformer": "3", "shape": "C1-Si2-C5-C6 57°; C9-C10-O11-C12 -165°; C10-O11-C12-F13 165°", "delta_e_kj_per_mol": 5.4}
{"conformer": "4", "shape": "C1-Si2-C5-C6 48°; C9-C10-O11-C12 -167°; C10-O11-C12-F13 -85°", "delta_e_kj_per_mol": 5.5}

CNc1cccc(CO)c1

{"conformer": "1", "shape": "C1-N2-C3-C4 -166°; C6-C7-C8-O9 131°; C7-C8-O9-H20 -54°", "delta_e_kj_per_mol": 0.0}
{"conformer": "2", "shape": "C1-N2-C3-C4 -18°; C6-C7-C8-O9 -50°; C7-C8-O9-H20 -50°", "delta_e_kj_per_mol": 1.1}
{"conformer": "3", "shape": "C1-N2-C3-C4 17°; C6-C7-C8-O9 -171°; C7-C8-O9-H20 -174°", "delta_e_kj_per_mol": 4.3}
{"conformer": "4", "shape": "C1-N2-C3-C4 -163°; C6-C7-C8-O9 174°; C7-C8-O9-H20 177°", "delta_e_kj_per_mol": 5.0}
{"conformer": "5", "shape": "C1-N2-C3-C4 164°; C6-C7-C8-O9 12°; C7-C8-O9-H20 -176°", "delta_e_kj_per_mol": 6.4}